Proton affinities (computed, gas phase, 298.15 K, from a machine-learned potential, ±0.02 eV)

Fc1ncccc1Br

ion formed: atom; proton affinity (eV)
Fc1[nH+]cccc1Br: N; 9.003

CC(=O)Oc1cc(Cl)n[nH]1

CC(=O)Oc1cc(Cl)[nH+][nH]1: N; 9.290
CC(=[OH+])Oc1cc(Cl)n[nH]1: O; 7.918

N#CC(O)C(=O)OCCl

[NH+]#CC(O)C(=O)OCCl: N; 7.904
N#CC(O)C(=[OH+])OCCl: O; 7.848
N#CC(O)C(=O)[OH+]CCl: O; 7.049

CP(C)c1[nH]ncc1N

C[PH+](C)c1[nH]ncc1N: P; 9.738
CP(C)c1[nH][nH+]cc1N: N; 9.643
CP(C)c1[nH]ncc1[NH3+]: N; 9.353

CC(=O)N(C)CB(O)O

CC(=[OH+])N(C)CB(O)O: O; 9.485

CSC(=O)CO

CSC(=[OH+])CO: O; 8.713
C[SH+]C(=O)CO: S; 8.156